**Computed bond lengths and angles (isolated molecules, atoms numbered as in the SMILES, hydrogens last)**

C=Cc1cc2ccc(C(C)=O)cc2o1:

bond	length (Å)
C1=C2	1.337
C2-C3	1.444
C3:C4	1.361
C4:C5	1.434
C5:C6	1.397
C6:C7	1.386
C7:C8	1.407
C8-C9	1.493
C9-C10	1.508
C9=O11	1.215
C8:C12	1.395
C12:C13	1.378
C13:O14	1.363
O14:C3	1.371
C13:C5	1.401

angle	value (degrees)
C1-C2-C3	124.2
C2-C3-C4	130.8
C2-C3-O14	117.6
C4-C3-O14	111.6
C3-C4-C5	106.3
C4-C5-C6	135.7
C4-C5-C13	105.3
C6-C5-C13	118.9
C5-C6-C7	118.3
C6-C7-C8	121.6
C7-C8-C9	121.7
C7-C8-C12	120.7
C9-C8-C12	117.6
C8-C9-C10	118.6

CO[C@H]1CCO[C@H]([C@H](C/C=N\O)c2nnc[nH]2)CC1:

bond	length (Å)
C1-O2	1.411
O2-C3	1.418
C3-C4	1.521
C4-C5	1.517
C5-O6	1.424
O6-C7	1.430
C7-C8	1.533
C8-C9	1.537
C9-C10	1.498
C10=N11	1.276
N11-O12	1.413
C8-C13	1.497
C13:N14	1.310
N14:N15	1.384
N15:C16	1.305
C16:N17	1.359
C7-C18	1.524
C18-C19	1.530
C19-C3	1.532
N17:C13	1.361

angle	value (degrees)
C1-O2-C3	113.1
O2-C3-C4	107.5
O2-C3-C19	113.2
C4-C3-C19	112.7
C3-C4-C5	115.2
C4-C5-O6	113.7
C5-O6-C7	112.8
O6-C7-C8	108.1
O6-C7-C18	111.6
C8-C7-C18	111.2
C7-C8-C9	111.9
C7-C8-C13	112.1
C9-C8-C13	110.4
C8-C9-C10	112.7